**Calculated reaction enthalpies from bond strengths (isolated molecules, 298.15 K, bond dissociation enthalpies in kJ/mol, machine-learned potential, ±2 kJ/mol)**

COC(CC(C)(C)C)OC + hydrogen peroxide, OO -> COC(CO)OC + tert-butanol, CC(C)(C)O
Broken: C-C in COC(CC(C)(C)C)OC 360.2, O-O in hydrogen peroxide, OO 209.5
Formed: C-O in COC(CO)OC 399.0, C-O in tert-butanol, CC(C)(C)O 402.1
ΔH = 569.7 - 801.1 = -231.4 kJ/mol

COC(CC(C)=O)OC + hydrogen chloride, Cl -> COC(CC(C)=O)OCCl + hydrogen, [H][H]
Broken: C-H in COC(CC(C)=O)OC 402.8, Cl-H in hydrogen chloride, Cl 431.1
Formed: C-Cl in COC(CC(C)=O)OCCl 345.1, H-H in hydrogen, [H][H] 435.4
ΔH = 833.9 - 780.5 = 53.4 kJ/mol